# Bond strengths, calculated (isolated molecules, 298.15 K, some bonds left out, ±2 kJ/mol)

## CS(=O)(=O)c1cc(Cl)cc(CO)c1

{"bond": "C-S", "radicals_formed": "[CH3] + O=[S](=O)c1cc(Cl)cc(CO)c1", "bond_dissociation_enthalpy_kj_per_mol": 301.9}
{"bond": "C-S", "radicals_formed": "C[S](=O)=O + OCc1c[c]cc(Cl)c1", "bond_dissociation_enthalpy_kj_per_mol": 343.9}
{"bond": "C-Cl", "radicals_formed": "CS(=O)(=O)c1c[c]cc(CO)c1 + [Cl]", "bond_dissociation_enthalpy_kj_per_mol": 402.7}
{"bond": "C-C", "radicals_formed": "CS(=O)(=O)c1c[c]cc(Cl)c1 + [CH2]O", "bond_dissociation_enthalpy_kj_per_mol": 418.0}
{"bond": "C-O", "radicals_formed": "[CH2]c1cc(Cl)cc(S(C)(=O)=O)c1 + [OH]", "bond_dissociation_enthalpy_kj_per_mol": 341.0}
{"bond": "C-H", "radicals_formed": "[CH2]S(=O)(=O)c1cc(Cl)cc(CO)c1 + [H]", "bond_dissociation_enthalpy_kj_per_mol": 436.7}
{"bond": "C-H", "radicals_formed": "CS(=O)(=O)c1[c]c(Cl)cc(CO)c1 + [H]", "bond_dissociation_enthalpy_kj_per_mol": 486.8}
{"bond": "C-H", "radicals_formed": "CS(=O)(=O)c1cc(Cl)[c]c(CO)c1 + [H]", "bond_dissociation_enthalpy_kj_per_mol": 480.0}
{"bond": "C-H", "radicals_formed": "CS(=O)(=O)c1cc(Cl)cc([CH]O)c1 + [H]", "bond_dissociation_enthalpy_kj_per_mol": 344.3}
{"bond": "O-H", "radicals_formed": "CS(=O)(=O)c1cc(Cl)cc(C[O])c1 + [H]", "bond_dissociation_enthalpy_kj_per_mol": 440.4}
{"bond": "C-H", "radicals_formed": "CS(=O)(=O)c1[c]c(CO)cc(Cl)c1 + [H]", "bond_dissociation_enthalpy_kj_per_mol": 481.2}

## CC(=O)ON1CCOC(S)C1

{"bond": "C-C", "radicals_formed": "[CH3] + O=[C]ON1CCOC(S)C1", "bond_dissociation_enthalpy_kj_per_mol": 386.1}
{"bond": "C-O", "radicals_formed": "C[C]=O + [O]N1CCOC(S)C1", "bond_dissociation_enthalpy_kj_per_mol": 280.5}
{"bond": "N-O", "radicals_formed": "CC([O])=O + SC1C[N]CCO1", "bond_dissociation_enthalpy_kj_per_mol": 225.4}
{"bond": "C-S", "radicals_formed": "CC(=O)ON1C[CH]OCC1 + [SH]", "bond_dissociation_enthalpy_kj_per_mol": 304.0}
{"bond": "C-H", "radicals_formed": "[CH2]C(=O)ON1CCOC(S)C1 + [H]", "bond_dissociation_enthalpy_kj_per_mol": 420.3}
{"bond": "C-H", "radicals_formed": "CC(=O)ON1[CH]COC(S)C1 + [H]", "bond_dissociation_enthalpy_kj_per_mol": 406.6}
{"bond": "C-H", "radicals_formed": "CC(=O)ON1C[CH]OC(S)C1 + [H]", "bond_dissociation_enthalpy_kj_per_mol": 406.0}
{"bond": "C-H", "radicals_formed": "CC(=O)ON1CCO[C](S)C1 + [H]", "bond_dissociation_enthalpy_kj_per_mol": 391.9}
{"bond": "S-H", "radicals_formed": "CC(=O)ON1CCOC([S])C1 + [H]", "bond_dissociation_enthalpy_kj_per_mol": 368.6}
{"bond": "C-H", "radicals_formed": "CC(=O)ON1[CH]C(S)OCC1 + [H]", "bond_dissociation_enthalpy_kj_per_mol": 394.3}

## OCc1c[nH]c(O)n1

{"bond": "C-O", "radicals_formed": "[OH] + [CH2]c1c[nH]c(O)n1", "bond_dissociation_enthalpy_kj_per_mol": 343.3}
{"bond": "C-C", "radicals_formed": "[CH2]O + Oc1n[c]c[nH]1", "bond_dissociation_enthalpy_kj_per_mol": 447.1}
{"bond": "C-O", "radicals_formed": "OCc1c[nH][c]n1 + [OH]", "bond_dissociation_enthalpy_kj_per_mol": 499.6}
{"bond": "O-H", "radicals_formed": "[O]Cc1c[nH]c(O)n1 + [H]", "bond_dissociation_enthalpy_kj_per_mol": 442.0}
{"bond": "C-H", "radicals_formed": "O[CH]c1c[nH]c(O)n1 + [H]", "bond_dissociation_enthalpy_kj_per_mol": 346.1}
{"bond": "C-H", "radicals_formed": "OCc1[c][nH]c(O)n1 + [H]", "bond_dissociation_enthalpy_kj_per_mol": 507.1}
{"bond": "N-H", "radicals_formed": "OCC1=C[N]C(O)=N1 + [H]", "bond_dissociation_enthalpy_kj_per_mol": 359.2}
{"bond": "O-H", "radicals_formed": "[O]c1nc(CO)c[nH]1 + [H]", "bond_dissociation_enthalpy_kj_per_mol": 322.1}

## CCCNC(=O)C(N)N

{"bond": "C-C", "radicals_formed": "[CH3] + [CH2]CNC(=O)C(N)N", "bond_dissociation_enthalpy_kj_per_mol": 378.4}
{"bond": "C-C", "radicals_formed": "[CH2]C + [CH2]NC(=O)C(N)N", "bond_dissociation_enthalpy_kj_per_mol": 344.5}
{"bond": "C-N", "radicals_formed": "[CH2]CC + [NH]C(=O)C(N)N", "bond_dissociation_enthalpy_kj_per_mol": 417.5}
{"bond": "C-N", "radicals_formed": "CCC[NH] + NC(N)[C]=O", "bond_dissociation_enthalpy_kj_per_mol": 418.5}
{"bond": "C-C", "radicals_formed": "CCCN[C]=O + N[CH]N", "bond_dissociation_enthalpy_kj_per_mol": 349.1}
{"bond": "C-N", "radicals_formed": "CCCNC(=O)[CH]N + [NH2]", "bond_dissociation_enthalpy_kj_per_mol": 330.0}
{"bond": "C-H", "radicals_formed": "[CH2]CCNC(=O)C(N)N + [H]", "bond_dissociation_enthalpy_kj_per_mol": 424.2}
{"bond": "C-H", "radicals_formed": "C[CH]CNC(=O)C(N)N + [H]", "bond_dissociation_enthalpy_kj_per_mol": 415.3}
{"bond": "C-H", "radicals_formed": "CC[CH]NC(=O)C(N)N + [H]", "bond_dissociation_enthalpy_kj_per_mol": 394.8}
{"bond": "N-H", "radicals_formed": "CCC[N]C(=O)C(N)N + [H]", "bond_dissociation_enthalpy_kj_per_mol": 462.0}
{"bond": "C-H", "radicals_formed": "CCCNC(=O)[C](N)N + [H]", "bond_dissociation_enthalpy_kj_per_mol": 344.7}
{"bond": "N-H", "radicals_formed": "CCCNC(=O)C([NH])N + [H]", "bond_dissociation_enthalpy_kj_per_mol": 420.6}

## C=C(COC=C[N+](=O)[O-])S(C)(=O)=O

{"bond": "C-C", "radicals_formed": "C=[C]S(C)(=O)=O + [CH2]OC=C[N+](=O)[O-]", "bond_dissociation_enthalpy_kj_per_mol": 421.8}
{"bond": "C-O", "radicals_formed": "[CH2]C(=C)S(C)(=O)=O + [O]C=C[N+](=O)[O-]", "bond_dissociation_enthalpy_kj_per_mol": 231.9}
{"bond": "C-O", "radicals_formed": "C=C(C[O])S(C)(=O)=O + [CH]=C[N+](=O)[O-]", "bond_dissociation_enthalpy_kj_per_mol": 431.3}
{"bond": "C-S", "radicals_formed": "C=[C]COC=C[N+](=O)[O-] + C[S](=O)=O", "bond_dissociation_enthalpy_kj_per_mol": 331.2}
{"bond": "C-S", "radicals_formed": "C=C(COC=C[N+](=O)[O-])[S](=O)=O + [CH3]", "bond_dissociation_enthalpy_kj_per_mol": 305.6}
{"bond": "C-H", "radicals_formed": "[CH]=C(COC=C[N+](=O)[O-])S(C)(=O)=O + [H]", "bond_dissociation_enthalpy_kj_per_mol": 466.2}
{"bond": "C-H", "radicals_formed": "C=C([CH]OC=C[N+](=O)[O-])S(C)(=O)=O + [H]", "bond_dissociation_enthalpy_kj_per_mol": 356.2}
{"bond": "C-H", "radicals_formed": "C=C(CO[C]=C[N+](=O)[O-])S(C)(=O)=O + [H]", "bond_dissociation_enthalpy_kj_per_mol": 463.3}
{"bond": "C-H", "radicals_formed": "C=C(COC=[C][N+](=O)[O-])S(C)(=O)=O + [H]", "bond_dissociation_enthalpy_kj_per_mol": 489.1}
{"bond": "C-H", "radicals_formed": "[CH2]S(=O)(=O)C(=C)COC=C[N+](=O)[O-] + [H]", "bond_dissociation_enthalpy_kj_per_mol": 437.8}
{"bond": "C-N", "radicals_formed": "[CH]=COCC(=C)S(C)(=O)=O + O=[N+][O-]", "bond_dissociation_enthalpy_kj_per_mol": 300.0}

## O=S(=O)(NCCO)c1cccc(C2CC2)c1

{"bond": "N-S", "radicals_formed": "O=[S](=O)c1cccc(C2CC2)c1 + [NH]CCO", "bond_dissociation_enthalpy_kj_per_mol": 307.8}
{"bond": "C-N", "radicals_formed": "[NH]S(=O)(=O)c1cccc(C2CC2)c1 + [CH2]CO", "bond_dissociation_enthalpy_kj_per_mol": 380.5}
{"bond": "C-C", "radicals_formed": "[CH2]NS(=O)(=O)c1cccc(C2CC2)c1 + [CH2]O", "bond_dissociation_enthalpy_kj_per_mol": 349.0}
{"bond": "C-O", "radicals_formed": "[CH2]CNS(=O)(=O)c1cccc(C2CC2)c1 + [OH]", "bond_dissociation_enthalpy_kj_per_mol": 399.1}
{"bond": "C-S", "radicals_formed": "O=[S](=O)NCCO + [c]1cccc(C2CC2)c1", "bond_dissociation_enthalpy_kj_per_mol": 355.7}
{"bond": "C-C", "radicals_formed": "O=S(=O)(NCCO)c1c[c]ccc1 + [CH]1CC1", "bond_dissociation_enthalpy_kj_per_mol": 473.3}
{"bond": "N-H", "radicals_formed": "O=S(=O)([N]CCO)c1cccc(C2CC2)c1 + [H]", "bond_dissociation_enthalpy_kj_per_mol": 424.2}
{"bond": "C-H", "radicals_formed": "O=S(=O)(N[CH]CO)c1cccc(C2CC2)c1 + [H]", "bond_dissociation_enthalpy_kj_per_mol": 399.1}
{"bond": "C-H", "radicals_formed": "O=S(=O)(NC[CH]O)c1cccc(C2CC2)c1 + [H]", "bond_dissociation_enthalpy_kj_per_mol": 391.5}
{"bond": "O-H", "radicals_formed": "[O]CCNS(=O)(=O)c1cccc(C2CC2)c1 + [H]", "bond_dissociation_enthalpy_kj_per_mol": 441.8}
{"bond": "C-H", "radicals_formed": "O=S(=O)(NCCO)c1[c]ccc(C2CC2)c1 + [H]", "bond_dissociation_enthalpy_kj_per_mol": 480.0}
{"bond": "C-H", "radicals_formed": "O=S(=O)(NCCO)c1c[c]cc(C2CC2)c1 + [H]", "bond_dissociation_enthalpy_kj_per_mol": 473.0}
{"bond": "C-H", "radicals_formed": "O=S(=O)(NCCO)c1cc[c]c(C2CC2)c1 + [H]", "bond_dissociation_enthalpy_kj_per_mol": 468.9}
{"bond": "C-H", "radicals_formed": "O=S(=O)(NCCO)c1cccc([C]2CC2)c1 + [H]", "bond_dissociation_enthalpy_kj_per_mol": 409.8}
{"bond": "C-H", "radicals_formed": "O=S(=O)(NCCO)c1cccc(C2[CH]C2)c1 + [H]", "bond_dissociation_enthalpy_kj_per_mol": 453.9}
{"bond": "C-H", "radicals_formed": "O=S(=O)(NCCO)c1[c]c(C2CC2)ccc1 + [H]", "bond_dissociation_enthalpy_kj_per_mol": 473.1}

## CSc1ncccc1Cl

{"bond": "C-S", "radicals_formed": "[CH3] + [S]c1ncccc1Cl", "bond_dissociation_enthalpy_kj_per_mol": 317.5}
{"bond": "C-S", "radicals_formed": "C[S] + Clc1[c]nccc1", "bond_dissociation_enthalpy_kj_per_mol": 358.2}
{"bond": "C-Cl", "radicals_formed": "CSc1[c]cccn1 + [Cl]", "bond_dissociation_enthalpy_kj_per_mol": 405.1}
{"bond": "C-H", "radicals_formed": "[CH2]Sc1ncccc1Cl + [H]", "bond_dissociation_enthalpy_kj_per_mol": 397.8}
{"bond": "C-H", "radicals_formed": "CSc1n[c]ccc1Cl + [H]", "bond_dissociation_enthalpy_kj_per_mol": 452.9}
{"bond": "C-H", "radicals_formed": "CSc1nc[c]cc1Cl + [H]", "bond_dissociation_enthalpy_kj_per_mol": 477.3}
{"bond": "C-H", "radicals_formed": "CSc1ncc[c]c1Cl + [H]", "bond_dissociation_enthalpy_kj_per_mol": 476.3}

## C=COC(C=CC(C)C)S(C)(=O)=O

{"bond": "C-O", "radicals_formed": "C=C[O] + CC(C)C=C[CH]S(C)(=O)=O", "bond_dissociation_enthalpy_kj_per_mol": 210.2}
{"bond": "C-C", "radicals_formed": "C=CO[CH]S(C)(=O)=O + [CH]=CC(C)C", "bond_dissociation_enthalpy_kj_per_mol": 420.7}
{"bond": "C-C", "radicals_formed": "[CH]=CC(OC=C)S(C)(=O)=O + C[CH]C", "bond_dissociation_enthalpy_kj_per_mol": 423.4}
{"bond": "C-C", "radicals_formed": "C=COC(C=C[CH]C)S(C)(=O)=O + [CH3]", "bond_dissociation_enthalpy_kj_per_mol": 312.9}
{"bond": "C-S", "radicals_formed": "C=CO[CH]C=CC(C)C + C[S](=O)=O", "bond_dissociation_enthalpy_kj_per_mol": 224.6}
{"bond": "C-S", "radicals_formed": "C=COC(C=CC(C)C)[S](=O)=O + [CH3]", "bond_dissociation_enthalpy_kj_per_mol": 288.9}
{"bond": "C-H", "radicals_formed": "[CH]=COC(C=CC(C)C)S(C)(=O)=O + [H]", "bond_dissociation_enthalpy_kj_per_mol": 474.7}
{"bond": "C-H", "radicals_formed": "C=[C]OC(C=CC(C)C)S(C)(=O)=O + [H]", "bond_dissociation_enthalpy_kj_per_mol": 460.4}
{"bond": "C-H", "radicals_formed": "C=CO[C](C=CC(C)C)S(C)(=O)=O + [H]", "bond_dissociation_enthalpy_kj_per_mol": 355.3}
{"bond": "C-H", "radicals_formed": "C=COC([C]=CC(C)C)S(C)(=O)=O + [H]", "bond_dissociation_enthalpy_kj_per_mol": 465.8}
{"bond": "C-H", "radicals_formed": "C=COC(C=[C]C(C)C)S(C)(=O)=O + [H]", "bond_dissociation_enthalpy_kj_per_mol": 457.4}
{"bond": "C-H", "radicals_formed": "C=COC(C=C[C](C)C)S(C)(=O)=O + [H]", "bond_dissociation_enthalpy_kj_per_mol": 344.5}
{"bond": "C-H", "radicals_formed": "[CH2]C(C)C=CC(OC=C)S(C)(=O)=O + [H]", "bond_dissociation_enthalpy_kj_per_mol": 428.7}
{"bond": "C-H", "radicals_formed": "[CH2]S(=O)(=O)C(C=CC(C)C)OC=C + [H]", "bond_dissociation_enthalpy_kj_per_mol": 439.1}